## Conformers, computed (isolated molecules, atoms numbered as in the SMILES, hydrogens last, from a machine-learned potential, ±0.4 kJ/mol)

### NC/C(=N\c1ncncn1)c1c(/C=N/O)cnc2oc(Cl)nc12

conformer: shape | energy above the lowest (kJ/mol)
1: H24-N1-C2-C3 70°; N1-C2-C3-N4 83°; C3-N4-C5-N6 -75°; C2-C3-C11-C12 -148°; C11-C12-C13-N14 -154°; hydrogen bond N1-H···N22 2.26 Å | 0.00
2: H24-N1-C2-C3 76°; N1-C2-C3-N4 -101°; C3-N4-C5-N6 -120°; C2-C3-C11-C12 -130°; C11-C12-C13-N14 -160° | 3.31
3: H24-N1-C2-C3 145°; N1-C2-C3-N4 -149°; C3-N4-C5-N6 -83°; C2-C3-C11-C12 -142°; C11-C12-C13-N14 -160° | 7.18
4: H24-N1-C2-C3 69°; N1-C2-C3-N4 -146°; C3-N4-C5-N6 83°; C2-C3-C11-C12 -109°; C11-C12-C13-N14 22° | 8.10

### C#CCN(C)C(=O)CCCl

1: C2-C3-N4-C5 -63°; C3-N4-C6-O7 7°; N4-C6-C8-C9 -179°; C6-C8-C9-Cl10 -180° | 0.00
2: C2-C3-N4-C5 -76°; C3-N4-C6-O7 -168°; N4-C6-C8-C9 179°; C6-C8-C9-Cl10 -179° | 0.41
3: C2-C3-N4-C5 89°; C3-N4-C6-O7 -178°; N4-C6-C8-C9 -114°; C6-C8-C9-Cl10 69° | 3.36
4: C2-C3-N4-C5 -60°; C3-N4-C6-O7 4°; N4-C6-C8-C9 -116°; C6-C8-C9-Cl10 70° | 3.72
5: C2-C3-N4-C5 -77°; C3-N4-C6-O7 -162°; N4-C6-C8-C9 166°; C6-C8-C9-Cl10 -76° | 5.05

### CS(=O)(=O)/C=C\[N+](=O)[O-]

1: C1-S2-C5-C6 -85°; C5-C6-N7-O8 -130° | 0.00
2: C1-S2-C5-C6 154°; C5-C6-N7-O8 39° | 12.58

### COC(=O)c1ccc2ccc(CN)cc2n1

1: C1-O2-C3-O4 0°; O2-C3-C5-C6 180°; C10-C11-C12-N13 -52°; C11-C12-N13-H26 175° | 0.00
2: C1-O2-C3-O4 0°; O2-C3-C5-C6 178°; C10-C11-C12-N13 -73°; C11-C12-N13-H26 -56° | 1.90
3: C1-O2-C3-O4 0°; O2-C3-C5-C6 -1°; C10-C11-C12-N13 -52°; C11-C12-N13-H26 -66° | 5.84
4: C1-O2-C3-O4 0°; O2-C3-C5-C6 -179°; C10-C11-C12-N13 -107°; C11-C12-N13-H26 178° | 6.78

### C[Si](C)(C)C[C@](N)(C#N)CN

1: C1-Si2-C5-C6 60°; Si2-C5-C6-N7 61°; C5-C6-N7-H23 171°; C5-C6-C10-N11 180°; C6-C10-N11-H27 162° | 0.00
2: C1-Si2-C5-C6 45°; Si2-C5-C6-N7 -67°; C5-C6-N7-H23 174°; C5-C6-C10-N11 177°; C6-C10-N11-H27 164° | 2.58
3: C1-Si2-C5-C6 -163°; Si2-C5-C6-N7 -173°; C5-C6-N7-H23 -169°; C5-C6-C10-N11 -59°; C6-C10-N11-H27 -48° | 3.55
4: C1-Si2-C5-C6 -82°; Si2-C5-C6-N7 47°; C5-C6-N7-H23 -173°; C5-C6-C10-N11 -64°; C6-C10-N11-H27 -151° | 6.91
5: C1-Si2-C5-C6 -47°; Si2-C5-C6-N7 -175°; C5-C6-N7-H23 -170°; C5-C6-C10-N11 73°; C6-C10-N11-H27 74° | 8.02

### CC(C)(C)[C@H](O)[C@H]1CCC[C@H]2C[C@H]3COCC[C@@H]3[C@H]21

1: C1-C2-C5-O6 -171°; C2-C5-O6-H30 59°; C2-C5-C7-C8 97°; C5 on C7 equatorial; C12 on C11 equatorial; C18 on C19 axial; C12 on C13 equatorial; C19 on C18 equatorial | 0.00
2: C1-C2-C5-O6 68°; C2-C5-O6-H30 61°; C2-C5-C7-C8 96° | 9.02
3: C1-C2-C5-O6 68°; C2-C5-O6-H30 63°; C2-C5-C7-C8 96° | 21.31
4: C1-C2-C5-O6 -51°; C2-C5-O6-H30 -174°; C2-C5-C7-C8 99° | 23.79